Interaction energies, calculated (gas phase, molecules kept rigid in the shapes that they have in contact, zero with the same shapes far apart, ±0.4 kJ/mol):

N=C/C=C/Cl and dimethyl ether (COC), H···O:

distance (Å): energy (kJ/mol)
- 1.74: -7
- 1.94: -17
- 2.14: -19
- 2.34: -18
- 2.54: -15
- 2.84: -12
- 3.14: -9
- 3.64: -6
- 4.14: -4
- 5.14: -2
- 6.14: -1
- 8.14: -1

S/C=C/[C@@H]1CO1 and OC=O, S···H:

- 1.95: -12
- 2.15: -25
- 2.35: -28
- 2.55: -27
- 2.75: -23
- 3.05: -18
- 3.35: -13
- 3.85: -8
- 4.35: -5
- 5.35: -2
- 6.35: -1
- 8.35: 0

CC(O)(O)S and fluoroform (FC(F)F), O···C:

- 2.78: -10
- 2.98: -18
- 3.18: -19
- 3.38: -18
- 3.58: -16
- 3.88: -13
- 4.18: -10
- 4.68: -6
- 5.18: -4
- 6.18: -2
- 7.18: -1
- 9.18: 0

uracil (O=c1cc[nH]c(=O)[nH]1) and indole (c1ccc2[nH]ccc2c1), N···C:

- 2.80: -24
- 3.00: -39
- 3.20: -42
- 3.40: -40
- 3.60: -36
- 3.90: -29
- 4.20: -23
- 4.70: -15
- 5.20: -10
- 6.20: -5
- 7.20: -3
- 9.20: -1

C=C(C)Br and c1cnc[nH]1, Br···N:

- 3.15: -12
- 3.35: -20
- 3.55: -22
- 3.75: -21
- 3.95: -19
- 4.25: -15
- 4.55: -11
- 5.05: -7
- 5.55: -5
- 6.55: -2
- 7.55: -1
- 9.55: 0

CCC(=N)O and OC=O, N···H:

- 1.23: -15
- 1.43: -82
- 1.63: -96
- 1.83: -89
- 2.03: -76
- 2.33: -55
- 2.63: -39
- 3.13: -22
- 3.63: -13
- 4.63: -5
- 5.63: -2
- 7.63: -1